# Acidities (computed, gas phase, 298.15 K, ±2 kJ/mol)

## C#COB(O)c1cc(Cl)c2c(CN)nccc2c1

ion formed,atom,deprotonation enthalpy (kJ/mol)
C#COB([O-])c1cc(Cl)c2c(CN)nccc2c1,O,1390.0
[C-]#COB(O)c1cc(Cl)c2c(CN)nccc2c1,C,1506.6
C#COB(O)c1cc(Cl)c2c(C[NH-])nccc2c1,N,1614.2

## COC(=O)CCc1cccc(N)c1

ion formed,atom,deprotonation enthalpy (kJ/mol)
COC(=O)CCc1cccc([NH-])c1,N,1527.7
COC(=O)[CH-]Cc1cccc(N)c1,C,1536.3

## C#CC(=O)CCOC

ion formed,atom,deprotonation enthalpy (kJ/mol)
C#CC(=O)[CH-]COC,C,1468.2
[C-]#CC(=O)CCOC,C,1504.7

## C=CCC(=O)CP(C)C

ion formed,atom,deprotonation enthalpy (kJ/mol)
C=C[CH-]C(=O)CP(C)C,C,1456.1
C=CCC(=O)[CH-]P(C)C,C,1473.4

## CN1CC(Oc2cncc3ccccc23)CCC1C#N

ion formed,atom,deprotonation enthalpy (kJ/mol)
CN1CC(Oc2cncc3ccccc23)CC[C-]1C#N,C,1538.6

## CS(=O)(=O)c1ncccc1CN

ion formed,atom,deprotonation enthalpy (kJ/mol)
[CH2-]S(=O)(=O)c1ncccc1CN,C,1512.1
CS(=O)(=O)c1ncccc1C[NH-],N,1576.8